Computed conformers (gas phase, atoms numbered as in the SMILES, hydrogens last, from a machine-learned potential, ±0.004 eV):

C=C[C@H](Br)OC(=O)CN(C)C:

conformer	shape	ΔE (eV)
1	C1-C2-C3-Br4 120°; C2-C3-O5-C6 -156°; C3-O5-C6-O7 4°; O5-C6-C8-N9 -178°; C6-C8-N9-C10 65°	0.000
2	C1-C2-C3-Br4 -113°; C2-C3-O5-C6 -156°; C3-O5-C6-O7 4°; O5-C6-C8-N9 -173°; C6-C8-N9-C10 -67°	0.002
3	C1-C2-C3-Br4 -112°; C2-C3-O5-C6 -156°; C3-O5-C6-O7 6°; O5-C6-C8-N9 -174°; C6-C8-N9-C10 -167°	0.033
4	C1-C2-C3-Br4 121°; C2-C3-O5-C6 -155°; C3-O5-C6-O7 0°; O5-C6-C8-N9 -43°; C6-C8-N9-C10 -66°	0.035

C=C[C@H](Br)OC(=O)CO:

conformer	shape	ΔE (eV)
1	C1-C2-C3-Br4 -113°; C2-C3-O5-C6 -156°; C3-O5-C6-O7 4°; O5-C6-C8-O9 -175°; C6-C8-O9-H16 -8°; hydrogen bond O9-H···O7 2.12 Å	0.000
2	C1-C2-C3-Br4 121°; C2-C3-O5-C6 -157°; C3-O5-C6-O7 4°; O5-C6-C8-O9 -175°; C6-C8-O9-H16 -8°; hydrogen bond O9-H···O7 2.12 Å	0.003
3	C1-C2-C3-Br4 124°; C2-C3-O5-C6 -152°; C3-O5-C6-O7 3°; O5-C6-C8-O9 -18°; C6-C8-O9-H16 54°	0.098
4	C1-C2-C3-Br4 -114°; C2-C3-O5-C6 -156°; C3-O5-C6-O7 3°; O5-C6-C8-O9 -23°; C6-C8-O9-H16 48°	0.104